Conformers, calculated (gas phase, atoms numbered as in the SMILES, hydrogens last, machine-learned potential, ±0.004 eV)

Cc1ccc(COC(=S)CN(C)C)cc1:

| conformer | shape | energy above the lowest (eV) |
| --- | --- | --- |
| 1 | C4-C5-C6-O7 70°; C5-C6-O7-C8 89°; C6-O7-C8-S9 5°; O7-C8-C10-N11 91°; C8-C10-N11-C12 68° | 0.000 |
| 2 | C4-C5-C6-O7 73°; C5-C6-O7-C8 88°; C6-O7-C8-S9 5°; O7-C8-C10-N11 85°; C8-C10-N11-C12 -65° | 0.001 |
| 3 | C4-C5-C6-O7 77°; C5-C6-O7-C8 -176°; C6-O7-C8-S9 -2°; O7-C8-C10-N11 -84°; C8-C10-N11-C12 64° | 0.005 |
| 4 | C4-C5-C6-O7 89°; C5-C6-O7-C8 174°; C6-O7-C8-S9 2°; O7-C8-C10-N11 80°; C8-C10-N11-C12 63° | 0.007 |
| 5 | C4-C5-C6-O7 -135°; C5-C6-O7-C8 77°; C6-O7-C8-S9 9°; O7-C8-C10-N11 63°; C8-C10-N11-C12 67° | 0.013 |

Cc1ccc(COC(=S)CS(C)(=O)=O)cc1:

| conformer | shape | energy above the lowest (eV) |
| --- | --- | --- |
| 1 | C4-C5-C6-O7 53°; C5-C6-O7-C8 75°; C6-O7-C8-S9 10°; O7-C8-C10-S11 75°; C8-C10-S11-C12 51° | 0.000 |
| 2 | C4-C5-C6-O7 -53°; C5-C6-O7-C8 168°; C6-O7-C8-S9 8°; O7-C8-C10-S11 87°; C8-C10-S11-C12 76° | 0.011 |
| 3 | C4-C5-C6-O7 129°; C5-C6-O7-C8 167°; C6-O7-C8-S9 8°; O7-C8-C10-S11 86°; C8-C10-S11-C12 76° | 0.012 |
| 4 | C4-C5-C6-O7 75°; C5-C6-O7-C8 -170°; C6-O7-C8-S9 -6°; O7-C8-C10-S11 -60°; C8-C10-S11-C12 82° | 0.047 |
| 5 | C4-C5-C6-O7 -61°; C5-C6-O7-C8 -84°; C6-O7-C8-S9 0°; O7-C8-C10-S11 90°; C8-C10-S11-C12 75° | 0.058 |